**Bonds broken and formed, computed (isolated molecules, 298.15 K, bond dissociation enthalpies in kJ/mol, from a machine-learned potential, ±2 kJ/mol)**

COC(=O)CCC(=O)c1ccc(OC)cc1 + BrBr → COC(=O)CCC(=O)Br + COc1ccc(Br)cc1: ΔH -23.7 kJ/mol
  broken: C-C in COC(=O)CCC(=O)c1ccc(OC)cc1 423.6, Br-Br in BrBr 192.5
  formed: C-Br in COC(=O)CCC(=O)Br 293.2, C-Br in COc1ccc(Br)cc1 346.6

O=C(O)COC(=O)C(O)Cl + [H][H] → O=CCOC(=O)C(O)Cl + O: ΔH 21.1 kJ/mol
  broken: C-O in O=C(O)COC(=O)C(O)Cl 458.3, H-H in [H][H] 435.4
  formed: C-H in O=CCOC(=O)C(O)Cl 376.2, O-H in O 496.4

Cc1ccc(COC(=O)OCC(N)=O)cc1 + Cl → Cc1ccc(CCl)cc1 + NC(=O)COC(=O)O: ΔH -5.6 kJ/mol
  broken: C-O in Cc1ccc(COC(=O)OCC(N)=O)cc1 327.6, Cl-H in Cl 431.1
  formed: C-Cl in Cc1ccc(CCl)cc1 299.6, O-H in NC(=O)COC(=O)O 464.7

O=[N+]([O-])C1CCCO1 + CCl → C + O=[N+]([O-])C1CCC(Cl)O1: ΔH -33.4 kJ/mol
  broken: H-C in O=[N+]([O-])C1CCCO1 403.9, C-Cl in CCl 349.7
  formed: H-C in C 438.0, C-Cl in O=[N+]([O-])C1CCC(Cl)O1 349.0